Computed bonds broken and formed (gas phase, 298.15 K, bond dissociation enthalpies in kJ/mol, ±3 kJ/mol)

Sc1ccncc1 + OO → O + Oc1cnccc1S
Broken: H-C in Sc1ccncc1 474.3, O-O in OO 209.5
Formed: H-O in O 496.4, C-O in Oc1cnccc1S 469.6
ΔH = 683.8 - 966.0 = -282.2 kJ/mol

c1cc(C2CC2)cc(C2CC2)n1 + C → CC1CC1 + c1cc(C2CC2)ccn1
Broken: C-C in c1cc(C2CC2)cc(C2CC2)n1 463.5, C-H in C 438.0
Formed: C-C in CC1CC1 412.3, C-H in c1cc(C2CC2)ccn1 448.4
ΔH = 901.5 - 860.7 = 40.8 kJ/mol

c1ccc(Cc2ccnc(C3CC3)c2)cc1 + ClCl → Clc1ccc(Cc2ccnc(C3CC3)c2)cc1 + Cl
Broken: C-H in c1ccc(Cc2ccnc(C3CC3)c2)cc1 472.5, Cl-Cl in ClCl 242.0
Formed: C-Cl in Clc1ccc(Cc2ccnc(C3CC3)c2)cc1 399.6, H-Cl in Cl 431.1
ΔH = 714.5 - 830.7 = -116.2 kJ/mol

C#Cc1cc(C(C)=O)cc(C(=O)OC)n1 + CCl → C + C#Cc1nc(C(=O)OC)cc(C(C)=O)c1Cl
Broken: H-C in C#Cc1cc(C(C)=O)cc(C(=O)OC)n1 477.6, C-Cl in CCl 349.7
Formed: H-C in C 438.0, C-Cl in C#Cc1nc(C(=O)OC)cc(C(C)=O)c1Cl 385.1
ΔH = 827.3 - 823.1 = 4.2 kJ/mol